Computed positions (Å) and forces (kcal/mol/Å, ±0.2), distorted molecules. Atoms in the order of the SMILES, hydrogens last

C=C/C=C\OCc1ccco1

Energy above the relaxed shape: 104.8 kcal/mol

atom	x (Å)	y (Å)	z (Å)	Fx (kcal/mol/Å)	Fy (kcal/mol/Å)	Fz (kcal/mol/Å)
C1	1.554	1.899	3.629	31.0	105.3	-121.1
C2	1.379	1.532	2.330	23.6	-24.8	52.7
C3	1.161	0.192	2.124	-55.1	-82.2	-183.4
C4	0.892	-0.396	0.638	0.7	1.3	265.3
O5	1.227	0.179	-0.397	40.4	131.4	1.0
C6	0.906	-0.320	-1.569	9.7	-6.8	-98.0
C7	-0.535	-0.582	-1.831	89.5	39.1	-3.9
C8	-1.287	-1.603	-1.992	41.8	-226.4	32.4
C9	-2.585	-1.203	-2.224	-77.5	-170.9	-5.3
C10	-2.521	0.065	-2.303	-29.6	62.2	-3.7
O11	-1.274	0.424	-2.099	-14.8	164.5	-2.8
H12	1.984	2.889	3.640	-3.1	7.0	25.0
H13	1.356	1.398	4.448	-21.3	-60.3	83.5
H14	1.690	2.064	1.475	2.9	27.3	-11.1
H15	0.831	-0.480	2.864	-4.2	-14.8	19.0
H16	0.547	-1.395	0.674	-7.0	-25.3	-13.1
H17	1.503	0.360	-2.286	-37.8	-27.8	9.5
H18	1.374	-1.247	-1.543	19.3	-51.9	-23.1
H19	-0.830	-2.720	-1.813	-37.4	65.9	-13.5
H20	-3.450	-1.978	-2.264	35.0	47.0	-2.5
H21	-3.361	0.682	-2.353	-6.3	40.0	-6.7

C[S@@](=O)/C=C/[C@H]1C[C@@H]1O

Energy above the relaxed shape: 23.1 kcal/mol

atom	x (Å)	y (Å)	z (Å)	Fx (kcal/mol/Å)	Fy (kcal/mol/Å)	Fz (kcal/mol/Å)
C1	1.441	2.790	-1.507	-50.1	-15.5	11.0
S2	1.996	1.966	-0.015	66.0	-28.3	-87.3
O3	1.269	2.547	1.030	-60.0	48.3	96.5
C4	1.248	0.456	-0.421	15.9	-35.6	-21.7
C5	0.368	-0.088	0.404	-36.5	-13.4	-9.1
C6	-0.420	-1.325	0.211	65.6	-32.3	-1.0
C7	-0.675	-2.197	1.526	-19.1	-2.8	-49.7
C8	-1.746	-1.530	0.744	-32.9	-56.6	-38.9
O9	-2.653	-2.372	-0.061	68.6	-49.8	118.5
H10	1.784	3.779	-1.534	15.4	31.4	3.2
H11	1.746	2.269	-2.372	11.5	-14.8	-22.6
H12	0.313	2.803	-1.482	25.3	-1.5	2.4
H13	1.676	-0.118	-1.269	-8.7	13.7	10.0
H14	0.038	0.469	1.244	-0.1	17.2	17.9
H15	-0.112	-2.011	-0.595	-8.0	15.3	5.2
H16	-0.440	-1.696	2.427	8.3	-3.8	19.6
H17	-0.611	-3.282	1.351	4.6	18.2	12.2
H18	-2.226	-0.708	1.128	-25.2	38.9	25.1
H19	-2.933	-1.838	-0.704	-40.6	71.2	-91.4

COCOC(=O)COS(C)(=O)=O

Energy above the relaxed shape: 8.7 kcal/mol

atom	x (Å)	y (Å)	z (Å)	Fx (kcal/mol/Å)	Fy (kcal/mol/Å)	Fz (kcal/mol/Å)
C1	-0.282	1.102	-2.306	0.1	0.6	0.3
O2	0.684	0.052	-2.283	-0.2	-0.2	-0.1
C3	0.168	-1.153	-1.874	0.1	-0.2	-0.5
O4	-0.005	-1.167	-0.439	0.4	-0.1	-0.2
C5	-1.254	-1.066	0.032	-0.4	2.6	-1.1
O6	-2.259	-1.072	-0.625	0.1	-0.5	0.0
C7	-1.292	-1.004	1.545	28.7	132.4	-50.0
O8	-0.053	-0.651	2.160	1.2	1.5	0.1
S9	0.409	0.872	2.063	-0.4	0.6	-0.1
C10	1.977	0.688	1.300	-0.1	-0.4	0.3
O11	-0.488	1.542	1.176	0.7	-0.4	0.3
O12	0.597	1.343	3.388	0.1	-0.2	-0.2
H13	-0.599	1.366	-1.297	0.1	-0.1	-0.1
H14	0.206	1.955	-2.767	-0.2	-0.2	0.1
H15	-1.149	0.808	-2.898	-0.1	-0.1	0.0
H16	-0.794	-1.378	-2.335	0.3	0.1	0.2
H17	0.912	-1.915	-2.078	-0.1	0.0	0.1
H18	-2.086	-0.320	1.830	0.9	1.8	-1.4
H19	-1.494	-1.878	1.875	-31.3	-137.7	52.7
H20	2.574	0.018	1.912	-0.1	0.2	-0.1
H21	1.833	0.296	0.299	0.0	0.0	-0.2
H22	2.422	1.679	1.278	0.0	0.2	0.0

C=C[C@@H](O/C=C\[SiH3])B(O)O

Energy above the relaxed shape: 26.6 kcal/mol

atom	x (Å)	y (Å)	z (Å)	Fx (kcal/mol/Å)	Fy (kcal/mol/Å)	Fz (kcal/mol/Å)
C1	2.270	0.996	-1.979	14.1	-64.7	-41.5
C2	1.173	1.091	-1.247	14.4	59.6	31.8
C3	0.174	0.038	-1.114	-65.6	61.8	54.2
O4	-0.169	-0.197	0.313	18.0	-7.3	-24.7
C5	0.810	-0.840	1.001	-73.0	17.8	68.6
C6	0.579	-1.164	2.313	2.2	15.1	-79.3
Si7	-1.044	-1.006	3.057	-24.7	37.0	47.1
B8	-1.212	0.529	-1.707	-62.8	8.2	3.5
O9	-2.419	0.730	-0.916	60.2	-8.9	-44.0
O10	-1.297	0.742	-3.065	17.1	-4.7	32.8
H11	3.041	1.727	-2.115	-1.2	10.9	3.3
H12	2.443	0.009	-2.588	-6.6	43.7	28.4
H13	0.997	2.071	-0.660	2.7	-39.9	-21.3
H14	0.429	-0.830	-1.560	26.2	-67.8	-31.4
H15	1.712	-0.928	0.529	51.6	-9.0	-28.2
H16	1.430	-1.619	2.661	37.8	-25.5	36.3
H17	-1.425	0.552	3.201	6.2	-39.7	-7.2
H18	-1.002	-1.515	4.524	-2.2	5.3	-27.2
H19	-2.081	-1.720	2.281	0.4	2.2	1.5
H20	-2.273	0.416	-0.023	3.6	0.7	5.9
H21	-2.147	1.106	-3.261	-18.4	5.3	-8.6

FC(F)c1ccc(-c2ccccc2)s1

Energy above the relaxed shape: 174.7 kcal/mol

atom	x (Å)	y (Å)	z (Å)	Fx (kcal/mol/Å)	Fy (kcal/mol/Å)	Fz (kcal/mol/Å)
F1	2.060	3.070	3.088	-36.5	-8.9	-16.4
C2	1.270	3.444	1.931	-1.2	133.8	143.2
F3	2.184	4.129	1.316	41.1	4.0	-77.1
C4	0.515	2.401	1.434	-78.1	-86.3	-57.2
C5	-0.885	2.295	1.396	86.3	-136.5	-109.9
C6	-1.255	1.004	0.435	339.6	127.1	114.8
C7	-0.094	0.228	0.083	-106.3	25.5	45.5
C8	-0.286	-1.227	-0.452	427.5	342.8	-58.4
C9	0.835	-1.461	-1.335	5.3	91.5	20.6
C10	0.871	-2.569	-2.078	63.0	-19.5	-49.5
C11	-0.219	-3.347	-1.948	-63.2	-3.4	32.8
C12	-1.310	-2.850	-1.110	-29.9	-319.0	-145.7
C13	-1.229	-1.896	-0.324	-324.6	-44.8	180.9
S14	1.261	1.066	0.661	49.1	-18.5	-4.2
H15	0.565	4.396	2.249	19.8	-65.7	-0.6
H16	-1.441	3.045	1.724	-65.8	64.2	29.9
H17	-2.087	0.766	0.278	-286.7	-81.2	-54.1
H18	1.510	-0.543	-1.517	-17.6	-45.2	11.5
H19	1.730	-2.835	-2.776	-28.2	9.6	25.4
H20	-0.184	-4.343	-2.340	-17.1	-5.3	-7.3
H21	-2.061	-3.738	-0.943	20.6	48.9	-10.3
H22	-1.988	-1.597	0.425	2.8	-13.1	-14.1

CC(=O)O[C@@H]1CC[C@H]1C(C)C

Energy above the relaxed shape: 5.6 kcal/mol

atom	x (Å)	y (Å)	z (Å)	Fx (kcal/mol/Å)	Fy (kcal/mol/Å)	Fz (kcal/mol/Å)
C1	3.214	-0.687	2.239	-0.1	-0.6	-0.4
C2	2.171	-1.288	1.343	0.2	0.3	0.6
O3	2.010	-2.466	1.150	-0.2	-0.5	-0.1
O4	1.419	-0.332	0.768	0.1	0.0	-0.3
C5	0.400	-0.815	-0.111	2.1	-0.4	-1.3
C6	0.812	-1.324	-1.496	0.3	-1.6	-0.1
C7	-0.428	-0.587	-2.054	2.2	-0.7	-0.8
C8	-0.430	0.286	-0.775	-16.5	-11.2	5.7
C9	-1.792	0.634	-0.138	74.7	113.1	-18.9
C10	-2.508	1.632	-1.088	-6.0	-17.1	6.5
C11	-1.513	1.365	1.204	-10.4	-16.1	-4.0
H12	3.808	-1.479	2.681	0.0	0.1	0.0
H13	2.733	-0.099	3.017	-0.2	0.2	0.3
H14	3.848	-0.018	1.663	0.3	0.3	-0.1
H15	-0.219	-1.540	0.418	0.2	0.0	0.1
H16	0.896	-2.398	-1.630	0.3	0.3	-0.1
H17	1.734	-0.838	-1.813	0.0	0.0	0.0
H18	-1.302	-1.237	-2.084	0.1	0.0	-0.2
H19	-0.325	-0.082	-3.011	-0.1	-0.1	-0.1
H20	0.213	1.159	-0.928	-5.8	1.5	2.7
H21	-2.341	-0.200	0.001	-42.1	-64.2	10.6
H22	-2.684	1.163	-2.055	-1.5	1.2	-1.6
H23	-1.940	2.549	-1.258	3.3	-4.2	4.2
H24	-3.474	1.912	-0.665	-0.9	1.2	-1.7
H25	-0.972	0.706	1.881	0.4	0.6	2.5
H26	-2.458	1.639	1.674	0.6	0.9	2.0
H27	-0.920	2.274	1.084	-1.2	-3.1	-5.8